Distorted molecules: calculated positions (Å) and forces (eV/Å, ±0.009); atoms in the order of the SMILES, hydrogens last

**C=CC[C@@H](C=C)N/C=C\C#N**

Energy above the relaxed shape: 8.415 eV

{"atoms": ["C", "C", "C", "C", "C", "C", "N", "C", "C", "C", "N", "H", "H", "H", "H", "H", "H", "H", "H", "H", "H", "H", "H"],
 "positions": [[1.849, 1.75, -2.036], [0.939, 2.023, -0.915], [-0.444, 1.338, -0.977], [-0.775, 0.339, 0.03], [-2.071, -0.307, 0.148], [-2.969, -0.107, 1.144], [0.346, -0.626, 0.21], [0.352, -1.717, 1.129], [1.333, -2.409, 1.169], [2.582, -2.088, 0.526], [3.726, -1.964, 0.01], [1.743, 1.067, -2.453], [2.703, 2.278, -1.615], [0.917, 2.757, 0.077], [-0.625, 0.816, -1.927], [-1.286, 1.978, -0.87], [-0.625, 1.072, 1.147], [-2.276, -0.905, -0.526], [-2.938, 0.554, 1.998], [-4.182, -0.433, 1.143], [1.064, -0.354, -0.266], [-0.683, -1.801, 1.535], [1.321, -3.181, 1.996]],
 "forces": [[0.692, 21.174, 18.862], [-0.992, -0.667, -1.562], [-0.12, -0.493, -1.957], [3.619, 0.839, 7.522], [-0.129, 5.474, 6.645], [-3.591, -0.275, -0.49], [-6.968, -1.971, 3.061], [-10.032, 9.252, -3.743], [9.347, -7.817, 3.293], [6.864, -0.005, -2.877], [-7.411, -0.599, 3.227], [-2.73, -18.749, -12.469], [0.914, -0.533, -1.79], [1.071, -1.661, -3.051], [0.515, 0.387, -0.395], [-0.359, 1.348, -0.259], [-0.908, -1.649, -2.575], [-2.215, -5.762, -6.581], [1.102, 0.244, -0.111], [3.654, 0.049, -0.582], [5.73, 1.364, -3.059], [1.363, -0.467, 0.286], [0.583, 0.516, -1.399]]}

**Cc1ccc(/C=C/OCC2CCC2)cc1**

Energy above the relaxed shape: 11.241 eV

{"atoms": ["C", "C", "C", "C", "C", "C", "C", "O", "C", "C", "C", "C", "C", "C", "C", "H", "H", "H", "H", "H", "H", "H", "H", "H", "H", "H", "H", "H", "H", "H", "H", "H", "H"],
 "positions": [[-1.353, -4.168, -4.468], [-1.102, -3.261, -3.37], [-0.571, -3.585, -2.208], [-0.524, -2.921, -0.962], [-0.271, -1.276, -1.238], [0.203, -0.601, -0.059], [-0.315, 0.605, 0.057], [0.064, 1.444, 0.859], [0.633, 1.114, 2.051], [1.11, 2.283, 3.057], [-0.02, 3.016, 3.376], [0.878, 4.322, 3.558], [1.846, 3.422, 2.611], [-0.427, -1.104, -2.683], [-0.987, -1.944, -3.471], [-2.333, -4.419, -4.4], [-0.951, -3.851, -5.336], [-0.957, -5.231, -4.339], [-0.701, -4.668, -1.732], [-0.256, -3.325, 0.009], [0.515, -1.152, 0.724], [-0.539, 1.118, -0.754], [1.595, 0.605, 1.83], [0.021, 0.26, 2.752], [1.553, 1.918, 3.731], [-0.584, 2.723, 4.564], [-0.747, 2.998, 2.644], [0.459, 5.239, 3.061], [1.384, 4.404, 4.478], [2.965, 3.452, 2.34], [1.501, 3.643, 1.576], [-0.274, 0.02, -2.555], [-0.838, -1.46, -4.682]],
 "forces": [[1.424, -3.371, 2.333], [1.076, -0.407, -0.86], [-1.423, -6.481, 8.848], [2.128, 6.365, -3.082], [-0.973, -9.124, -0.617], [-2.556, 0.088, -3.285], [1.839, -3.743, -1.772], [0.284, 7.151, 6.515], [2.797, -3.056, 3.762], [-5.088, -1.442, -11.079], [-3.167, 3.122, 8.312], [-0.217, -0.741, -3.459], [1.49, 3.602, -4.103], [2.315, 7.346, 9.726], [-0.491, 2.544, -10.117], [-3.377, -0.162, -1.01], [0.484, 1.259, -3.072], [0.274, 1.48, 0.416], [0.633, 1.043, -2.236], [-0.152, -0.314, -0.327], [1.342, -1.724, 2.294], [-2.36, 1.614, -4.131], [-0.398, -0.306, -0.161], [1.08, 2.394, -2.083], [5.667, -5.853, 9.627], [1.312, 0.597, -3.666], [-1.532, 0.635, -1.376], [0.786, -0.641, 0.989], [-0.211, 0.454, 1.323], [-1.247, -0.038, 1.7], [-0.223, 0.097, 0.381], [-0.21, -0.925, -2.894], [-1.305, -1.461, 3.102]]}